Calculated tautomeric equilibria (isolated molecules, 298.15 K, ±0.011 to 0.04 eV):

tautomer A	tautomer B	ΔH (A to B) (eV)	ΔG (A to B) (eV)
COC(O)=CBc1ccc(C(F)(F)F)cc1	COC(=O)CBc1ccc(C(F)(F)F)cc1	-0.497	-0.543
C=C(O)N=CCC1CC1=C(O)OC	COC(=O)C1CC1C=CNC(C)=O	-2.568	-2.591
C=C(O)NC=CC1CC1C(=O)OC	COC(=O)C1CC1C=CNC(C)=O	-1.104	-1.123
COC(=O)C1CC1C=CN=C(C)O	COC(=O)C1CC1C=CNC(C)=O	-0.562	-0.555
COC(O)=C1CC1CC=NC(C)=O	COC(=O)C1CC1C=CNC(C)=O	-1.776	-1.801
OC(O)=CCCC(F)Cl	O=C(O)CCCC(F)Cl	-1.044	-1.061
NC(O)=C[SiH2]c1ccc(F)cc1	NC(=O)C[SiH2]c1ccc(F)cc1	-0.820	-0.848
N=C(O)C[SiH2]c1ccc(F)cc1	NC(=O)C[SiH2]c1ccc(F)cc1	-0.523	-0.550
CC1C=C(O)N(C=O)C1	CC1CC(=O)N(C=O)C1	-1.026	-0.999
O=c1ccc2c([nH]1)CC(NS(=O)(=O)c1ccccc1)NC2	O=S(=O)(NC1Cc2nc(O)ccc2CN1)c1ccccc1	-0.053	-0.076
O=S(=O)(NC1C=C2N=C(O)CC=C2CN1)c1ccccc1	O=S(=O)(NC1Cc2nc(O)ccc2CN1)c1ccccc1	-0.888	-0.869
O=C1CC=C2CNC(NS(=O)(=O)c3ccccc3)C=C2N1	O=S(=O)(NC1Cc2nc(O)ccc2CN1)c1ccccc1	-0.511	-0.476
O=S(=O)(NC1C=C2NC(O)=CC=C2CN1)c1ccccc1	O=S(=O)(NC1Cc2nc(O)ccc2CN1)c1ccccc1	-1.205	-1.175
OC(F)=C[SiH3]	O=C(F)C[SiH3]	-0.907	-0.934
C=CC(CC(=C)O)OCC=CCC(=O)O	C=CC(CC(C)=O)OCC=CCC(=O)O	-0.502	-0.469
C=CC(CC(C)=O)OCC=CC=C(O)O	C=CC(CC(C)=O)OCC=CCC(=O)O	-0.843	-0.846
C=CC(CC(=C)O)OCC=CC=C(O)O	C=CC(CC(C)=O)OCC=CCC(=O)O	-1.327	-1.342
C=CC(C=C(C)O)OCC=CC=C(O)O	C=CC(CC(C)=O)OCC=CCC(=O)O	-1.381	-1.331
NC(O)=C(CNc1ccc(CCO)cc1)S(=O)(=O)c1nnsn1	NC(=O)C(CNc1ccc(CCO)cc1)S(=O)(=O)c1nnsn1	-0.508	-0.493
N=C(O)C(CNc1ccc(CCO)cc1)S(=O)(=O)c1nnsn1	NC(=O)C(CNc1ccc(CCO)cc1)S(=O)(=O)c1nnsn1	-0.699	-0.667
N#CCC=C(O)Cc1ccc(F)cc1	N#CCCC(=O)Cc1ccc(F)cc1	-0.452	-0.465
N#CCCC(O)=Cc1ccc(F)cc1	N#CCCC(=O)Cc1ccc(F)cc1	-0.314	-0.339
C=C(O)CCN=C(O)CN	CC(=O)CCNC(=O)CN	-1.012	-1.071
CC(O)=CCNC(O)C=N	CC(=O)CCNC(=O)CN	-1.375	-1.422
CC(O)=CCNC(O)=CN	CC(=O)CCNC(=O)CN	-1.529	-1.593
C=C(O)CCNC(O)=CN	CC(=O)CCNC(=O)CN	-1.657	-1.714
CSN1CCC(=[N+]([O-])O)C1	CSN1CCC([N+](=O)[O-])C1	-0.469	-0.458